Calculated positions (Å), a molecule relaxed and distorted. Atoms in the order of the SMILES, hydrogens last

COc1ccc(/C=C/OCC2CCC2)cc1

Relaxed:
34
positions
C -4.124 -2.567 4.645
O -2.716 -2.498 4.553
C -2.205 -1.845 3.473
C -0.811 -1.776 3.405
C -0.195 -1.136 2.347
C -0.942 -0.555 1.311
C -0.328 0.107 0.154
C 0.928 -0.126 -0.251
O 1.576 0.436 -1.295
C 0.855 1.400 -2.048
C 1.750 1.919 -3.142
C 3.146 2.470 -2.776
C 3.686 1.828 -4.073
C 2.443 0.911 -4.087
C -2.329 -0.620 1.408
C -2.969 -1.256 2.472
H -4.340 -3.119 5.553
H -4.550 -3.092 3.789
H -4.564 -1.570 4.712
H -0.233 -2.218 4.203
H 0.883 -1.069 2.336
H -0.959 0.789 -0.398
H 1.571 -0.835 0.251
H -0.041 0.932 -2.470
H 0.538 2.212 -1.385
H 1.191 2.658 -3.720
H 3.535 1.965 -1.893
H 3.252 3.546 -2.656
H 4.662 1.352 -4.033
H 3.668 2.534 -4.903
H 1.968 0.705 -5.044
H 2.637 -0.024 -3.566
H -2.935 -0.173 0.630
H -4.046 -1.284 2.500

1.949 eV higher:
34
positions
C -4.102 -2.550 4.659
O -2.706 -2.469 4.537
C -2.240 -1.808 3.491
C -0.822 -1.763 3.367
C -0.230 -1.186 2.354
C -0.951 -0.497 1.355
C -0.267 0.155 0.195
C 0.962 -0.129 -0.237
O 1.626 0.356 -1.216
C 0.846 1.394 -2.085
C 1.746 1.953 -3.180
C 3.216 2.520 -2.675
C 3.655 1.904 -4.049
C 2.465 0.853 -4.030
C -2.296 -0.682 1.397
C -2.938 -1.250 2.498
H -4.316 -3.129 5.518
H -4.603 -3.108 3.718
H -4.541 -1.556 4.696
H -0.204 -2.236 4.130
H 0.857 -1.167 2.307
H -0.922 0.783 -0.461
H 1.572 -0.836 0.268
H 0.002 1.003 -2.564
H 0.588 2.182 -1.390
H 1.179 2.709 -3.715
H 3.536 1.933 -1.890
H 3.254 3.546 -2.740
H 4.607 1.423 -4.095
H 3.671 2.575 -4.900
H 2.082 0.699 -5.029
H 2.591 -0.078 -3.523
H -2.899 -0.140 0.625
H -4.062 -1.241 2.520